Calculated bond dissociation enthalpies of CC(=O)NC(=O)CC=O (isolated molecules, 298.15 K, ±2 kJ/mol):

{"bond": "C-C", "radicals_formed": "[CH2]C(=O)NC(C)=O + [CH]=O (formyl radical)", "bond_dissociation_enthalpy_kj_per_mol": 329}
{"bond": "C-C", "radicals_formed": "CC(=O)N[C]=O + [CH2]C=O", "bond_dissociation_enthalpy_kj_per_mol": 332}
{"bond": "C-C", "radicals_formed": "[CH3] (methyl radical) + O=[C]NC(=O)CC=O", "bond_dissociation_enthalpy_kj_per_mol": 376}
{"bond": "C-H", "radicals_formed": "CC(=O)NC(=O)C[C]=O + [H] (hydrogen atom)", "bond_dissociation_enthalpy_kj_per_mol": 376}
{"bond": "C-H", "radicals_formed": "CC(=O)NC(=O)[CH]C=O + [H] (hydrogen atom)", "bond_dissociation_enthalpy_kj_per_mol": 378}
{"bond": "C-H", "radicals_formed": "[CH2]C(=O)NC(=O)CC=O + [H] (hydrogen atom)", "bond_dissociation_enthalpy_kj_per_mol": 410}
{"bond": "C-N", "radicals_formed": "C[C]=O (acetyl radical) + [NH]C(=O)CC=O", "bond_dissociation_enthalpy_kj_per_mol": 423}
{"bond": "C-N", "radicals_formed": "CC([NH])=O + O=[C]CC=O", "bond_dissociation_enthalpy_kj_per_mol": 424}
{"bond": "N-H", "radicals_formed": "CC(=O)[N]C(=O)CC=O + [H] (hydrogen atom)", "bond_dissociation_enthalpy_kj_per_mol": 483}